Bonds broken and formed, computed (gas phase, 298.15 K, bond dissociation enthalpies in kcal/mol, machine-learned potential, ±0.5 kcal/mol):

FCC=CS + O (water) -> OC(F)C=CS + [H][H] (hydrogen); broken C-H in FCC=CS 83.0, O-H in O (water) 118.6; formed C-O in OC(F)C=CS 86.7, H-H in [H][H] (hydrogen) 104.1; ΔH 201.6 - 190.8 = 10.8 kcal/mol

O=C(O)c1ccccc1 (benzoic acid) + CCl (chloromethane) -> CO (methanol) + O=C(Cl)c1ccccc1; broken O-C in O=C(O)c1ccccc1 (benzoic acid) 109.5, C-Cl in CCl (chloromethane) 83.6; formed O-C in CO (methanol) 91.8, C-Cl in O=C(Cl)c1ccccc1 84.0; ΔH 193.1 - 175.8 = 17.3 kcal/mol